Bond dissociation enthalpies of C#CCOC(=O)CC(C)(C)C (calculated, isolated molecules, 298.15 K, ±2 kJ/mol)

bond: radicals formed | bond dissociation enthalpy (kJ/mol)
- C-C: [C]#C + [CH2]OC(=O)CC(C)(C)C | 507.1
- C-O: C#C[CH2] + CC(C)(C)CC([O])=O | 310.1
- C-O: C#CC[O] + CC(C)(C)C[C]=O | 417.0
- C-C: C#CCO[C]=O + [CH2]C(C)(C)C | 395.7
- C-C: C#CCOC([CH2])=O + tert-butyl radical, C[C](C)C | 348.5
- C-C: C#CCOC(=O)C[C](C)C + methyl radical, [CH3] | 364.3
- C-H: [C]#CCOC(=O)CC(C)(C)C + hydrogen atom, [H] | 558.6
- C-H: C#C[CH]OC(=O)CC(C)(C)C + hydrogen atom, [H] | 366.2
- C-H: C#CCOC(=O)[CH]C(C)(C)C + hydrogen atom, [H] | 397.2
- C-H: C#CCOC(=O)CC([CH2])(C)C + hydrogen atom, [H] | 430.1